**Deprotonation enthalpies (computed, gas phase, 298.15 K, machine-learned potential, ±2 kJ/mol)**

COC(=O)CC(=O)OCC(C)=O:

ion formed: atom; deprotonation enthalpy (kJ/mol)
COC(=O)[CH-]C(=O)OCC(C)=O: C; 1418.7
COC(=O)CC(=O)O[CH-]C(C)=O: C; 1493.3
[CH2-]C(=O)COC(=O)CC(=O)OC: C; 1501.5

COC(=O)c1cccc(S(=O)(=O)NCC(C)=O)c1:

COC(=O)c1cccc(S(=O)(=O)[N-]CC(C)=O)c1: N; 1400.7
COC(=O)c1cccc(S(=O)(=O)N[CH-]C(C)=O)c1: C; 1436.6
[CH2-]C(=O)CNS(=O)(=O)c1cccc(C(=O)OC)c1: C; 1448.3

CC(C)(C)COC(=O)C(N)S:

CC(C)(C)COC(=O)C(N)[S-]: S; 1423.5
CC(C)(C)COC(=O)[C-](N)S: C; 1514.2